Enthalpies of isomers (computed, gas phase, 298.15 K):

C11H20O2Si (±0.2 kcal/mol):

| isomer | enthalpy above the lowest of these (kcal/mol) |
| --- | --- |
| C[Si](C)(C)[C@@H]1COC(=O)[C@@H]1C1CCC1 | 1.2 |
| C[Si](C)(C)[C@@H]1COC(=O)[C@H]1C1CCC1 | 0.0 |

C6H11NO3S (±0.2 kcal/mol):

| isomer | enthalpy above the lowest of these (kcal/mol) |
| --- | --- |
| C/N=C(/CC(=O)OC)[S@@](C)=O | 0.3 |
| C/N=C(\CC(=O)OC)[S@@](C)=O | 0.0 |

C8H12N2O2 (±0.2 kcal/mol):

| isomer | enthalpy above the lowest of these (kcal/mol) |
| --- | --- |
| C=CCCC(=O)/N=C/NC(C)=O | 1.3 |
| C=CCCC(=O)/N=C\NC(C)=O | 0.0 |

C10H10FNOS (±0.6 kcal/mol):

| isomer | enthalpy above the lowest of these (kcal/mol) |
| --- | --- |
| C[S@@](=O)[C@@H](F)Cc1ccc(C#N)cc1 | 29.5 |
| CC(=O)NC(=S)Cc1ccc(F)cc1 | 0.0 |

C11H8N4O2 (±0.3 kcal/mol):

| isomer | enthalpy above the lowest of these (kcal/mol) |
| --- | --- |
| O=[N+]([O-])/C(=N/c1cnccn1)c1ccccc1 | 3.5 |
| O=[N+]([O-])/C(=N\c1cnccn1)c1ccccc1 | 0.0 |

C8H10O3 (±0.5 kcal/mol):

| isomer | enthalpy above the lowest of these (kcal/mol) |
| --- | --- |
| O=C(O)/C=C/[C@@H]1C[C@@H]1[C@@H]1CO1 | 22.3 |
| CC(=O)O/C(=C\C=O)C1CC1 | 8.4 |
| O=C/C=C(\CC(=O)O)C1CC1 | 0.0 |

C9H8F2OS (±0.6 kcal/mol):

| isomer | enthalpy above the lowest of these (kcal/mol) |
| --- | --- |
| O=C[C@@H](/C=C/c1cccs1)C(F)F | 19.7 |
| O=C(/C=C/C(F)F)Cc1cccs1 | 17.2 |
| FCOC(=S)Cc1ccc(F)cc1 | 10.9 |
| C=Cc1ccc(SC(F)F)c(O)c1 | 10.6 |
| O=C(/C=C/c1cccs1)CC(F)F | 9.5 |
| FC(F)CC(=S)Oc1ccccc1 | 7.4 |
| O=C(CF)SCc1ccc(F)cc1 | 2.0 |
| Cc1ccc2c(c1)S[C@@H](F)O[C@H]2F | 0.0 |

C5H6N8O3 (±0.3 kcal/mol):

| isomer | enthalpy above the lowest of these (kcal/mol) |
| --- | --- |
| OCO/N=C\c1nnnn1Cc1nnon1 | 3.8 |
| OCO/N=C/c1nnnn1Cc1nnon1 | 0.0 |